**Isomers, computed (isolated molecules, 298.15 K)**

**C14H17FN6O3 (±0.015 eV)**

| isomer | enthalpy above the lowest of these (eV) |
| --- | --- |
| CNCN(C(=O)[C@H]1COc2nc[nH]c2[C@@H]1OC)c1cnc(F)cn1 | 0.000 |
| CNCN(C(=O)[C@H]1COc2nc[nH]c2[C@H]1OC)c1cnc(F)cn1 | 0.029 |

**C17H13NO2S (±0.04 eV)**

| isomer | enthalpy above the lowest of these (eV) |
| --- | --- |
| C=Cc1cnc2c(c1)c(S)cc1ccc(C(=O)OC)cc12 | 0.000 |
| O=C(c1ccc2sccc2c1)[C@H]1CCc2cccnc2O1 | 0.267 |

**C18H26N4OSi (±0.015 eV)**

| isomer | enthalpy above the lowest of these (eV) |
| --- | --- |
| C[C@H](Cc1nnc2ccccc2n1)[Si](C)(C)C(=O)[C@H]1CCC[C@@H]1N | 0.000 |
| C[C@H](Cc1nnc2ccccc2n1)[Si](C)(C)C(=O)[C@H]1CCC[C@H]1N | 0.045 |
| C[C@H](Cc1nnc2ccccc2n1)[Si](C)(C)C(=O)[C@@H]1CCC[C@H]1N | 0.081 |
| C[C@H](Cc1nnc2ccccc2n1)[Si](C)(C)C(=O)[C@@H]1CCC[C@@H]1N | 0.100 |

**C13H16N6O2 (±0.04 eV)**

| isomer | enthalpy above the lowest of these (eV) |
| --- | --- |
| Cc1c(CN)cc(O)c(C(=O)Nc2ncncn2)c1CN | 0.000 |
| CC(=O)N(C)[C@]1(Nc2cnccn2)CCc2nnoc2C1 | 2.123 |
| CC(C)c1nnnn1[C@H](O)COc1cccc2n[nH]cc12 | 2.541 |
| CO[C@]12CCC[C@@]1(/N=N/c1ncc(O)cn1)[C@H](C#N)NC2 | 3.307 |

**C12H19F2NO4 (±0.04 eV)**

| isomer | enthalpy above the lowest of these (eV) |
| --- | --- |
| CO[C@H]1CCN[C@H](OC(=O)[C@@H]2CC[C@@H](C(F)F)C2)O1 | 0.000 |
| CC(C)(C)[C@]1(NO)C[C@]2(F)O[C@H](F)C[C@H](C=O)[C@@H]2O1 | 1.568 |

**C11H10ClNO2S (±0.011 eV)**

| isomer | enthalpy above the lowest of these (eV) |
| --- | --- |
| C=C[C@H](S/C=C\[N+](=O)[O-])c1ccc(Cl)cc1 | 0.000 |
| C=C[C@H](S/C=C/[N+](=O)[O-])c1ccc(Cl)cc1 | 0.026 |

**C8H14O2S (±0.009 eV)**

| isomer | enthalpy above the lowest of these (eV) |
| --- | --- |
| C=C(C)[C@H](CC=O)C[S@](C)=O | 0.000 |
| C=C(C)[C@H](CC=O)C[S@@](C)=O | 0.032 |

**C4H7BO3S (±0.018 eV)**

| isomer | enthalpy above the lowest of these (eV) |
| --- | --- |
| CSC(=C=O)CB(O)O | 0.000 |
| OB(O)CC(=S)[C@H]1CO1 | 0.693 |